A molecule relaxed and distorted: calculated positions (Å); atoms in the order of the SMILES, hydrogens last

# C#C[SiH2]OCCc1ccccc1

Relaxed:
24
positions
C 0.990 -3.783 2.612
C 0.877 -2.602 2.358
Si 0.707 -0.826 1.952
O -0.864 -0.439 1.742
C -1.635 -0.927 0.654
C -1.990 0.216 -0.287
C -0.759 0.845 -0.877
C -0.174 1.962 -0.282
C 1.014 2.490 -0.776
C 1.634 1.904 -1.874
C 1.056 0.794 -2.480
C -0.132 0.271 -1.983
H 1.093 -4.817 2.839
H 1.500 -0.588 0.735
H 1.183 -0.016 3.079
H -2.541 -1.377 1.061
H -1.090 -1.704 0.107
H -2.632 -0.178 -1.077
H -2.561 0.957 0.271
H -0.650 2.413 0.578
H 1.458 3.353 -0.301
H 2.559 2.312 -2.257
H 1.529 0.337 -3.337
H -0.576 -0.597 -2.457

7.5 kcal/mol higher:
24
positions
C 1.009 -3.762 2.639
C 0.874 -2.602 2.364
Si 0.689 -0.831 1.966
O -0.879 -0.451 1.769
C -1.645 -0.930 0.631
C -2.002 0.217 -0.307
C -0.733 0.809 -0.920
C -0.181 1.967 -0.296
C 1.040 2.472 -0.781
C 1.636 1.914 -1.891
C 1.040 0.756 -2.489
C -0.132 0.227 -1.948
H 1.099 -4.829 2.834
H 1.480 -0.544 0.725
H 1.155 -0.006 3.083
H -2.552 -1.398 1.043
H -1.087 -1.701 0.127
H -2.631 -0.191 -1.078
H -2.566 0.951 0.249
H -0.644 2.432 0.555
H 1.462 3.361 -0.311
H 2.550 2.303 -2.232
H 1.527 0.333 -3.344
H -0.555 -0.648 -2.469